Electron affinities of radicals (calculated, isolated molecules, 298.15 K, ±0.6 kcal/mol)

radical: anion | electron affinity (kcal/mol)
COC(=O)[C](N)F: COC(=O)[C-](N)F | 25.6
NCNC(=O)[C](N)c1ccccc1: NCNC(=O)[C-](N)c1ccccc1 | 32.8
[NH]C(O)CC1CCC1: [NH-]C(O)CC1CCC1 | 33.9
[NH]CNC(=O)C(N)c1ccccc1: [NH-]CNC(=O)C(N)c1ccccc1 | 34.4
C=CC[C]1NC(=O)NC1=O: C=CC[c-]1[nH]c(=O)[nH]c1=O | 38.6
[NH]C(C(=O)NCN)c1ccccc1: [NH-]C(C(=O)NCN)c1ccccc1 | 43.1
COC[CH]C(=O)OC: COC[CH-]C(=O)OC | 44.8
C#Cc1cccc(S(=O)(=O)N[CH]C(N)=O)c1: C#Cc1cccc(S(=O)(=O)N[CH-]C(N)=O)c1 | 48.1
NC([O])CC1CCC1: NC([O-])CC1CCC1 | 50.9
ClC1=C[N]C=N1: Clc1c[n-]cn1 | 66.7
NC[N]C(=O)C(N)c1ccccc1: NC[N-]C(=O)C(N)c1ccccc1 | 73.1
[NH]C(=O)c1ncccc1C(F)(F)F: [NH-]C(=O)c1ncccc1C(F)(F)F | 74.7
C=CCC1[N]C(=O)NC1=O: C=CCC1[N-]C(=O)NC1=O | 75.8
C#Cc1cccc(S(=O)(=O)[N]CC(N)=O)c1: C#Cc1cccc(S(=O)(=O)[N-]CC(N)=O)c1 | 85.6
C#Cc1cccc(S(=O)(=O)NCC([NH])=O)c1: C#Cc1cccc(S(=O)(=O)NCC([NH-])=O)c1 | 86.8
[C]#Cc1cccc(S(=O)(=O)NCC(N)=O)c1: [C-]#Cc1cccc(S(=O)(=O)NCC(N)=O)c1 | 91.4
C=CCC1NC(=O)[N]C1=O: C=CCC1NC(=O)[N-]C1=O | 92.7